Isomers (computed, isolated molecules, 298.15 K, ±1.1 kJ/mol)

C10H11NOS

isomer: ΔH relative to the lowest isomer listed (kJ/mol)
C[S@@](=O)/N=C\C=C\c1ccccc1: 17
C[S@@](=O)/N=C\C=C/c1ccccc1: 34
C[S@@](=O)/N=C/C=C\c1ccccc1: 13
C[S@@](=O)/N=C/C=C/c1ccccc1: 0

C3H5NO2

N/C=C\C(=O)O: 0
NC(=O)CC=O: 20
N#CCOCO: 134
COCN=C=O: 103
C=C(C)[N+](=O)[O-]: 348
O=C=NCCO: 68
C/C(C=O)=N\O: 212
N=C(O)CC=O: 74